Computed conformers of COC(=O)[C@@H](C)CCC(C)C (isolated molecules, atoms numbered as in the SMILES, hydrogens last, ±0.004 eV):

{"conformer": "1", "shape": "C1-O2-C3-O4 1°; O2-C3-C5-C6 94°; C3-C5-C7-C8 66°; C5-C7-C8-C9 -176°; C7-C8-C9-C10 -62°", "relative_energy_ev": 0.000}
{"conformer": "2", "shape": "C1-O2-C3-O4 -1°; O2-C3-C5-C6 127°; C3-C5-C7-C8 59°; C5-C7-C8-C9 59°; C7-C8-C9-C10 180°", "relative_energy_ev": 0.001}
{"conformer": "3", "shape": "C1-O2-C3-O4 -2°; O2-C3-C5-C6 157°; C3-C5-C7-C8 178°; C5-C7-C8-C9 -57°; C7-C8-C9-C10 -58°", "relative_energy_ev": 0.024}
{"conformer": "4", "shape": "C1-O2-C3-O4 0°; O2-C3-C5-C6 -67°; C3-C5-C7-C8 58°; C5-C7-C8-C9 -175°; C7-C8-C9-C10 -61°", "relative_energy_ev": 0.025}
{"conformer": "5", "shape": "C1-O2-C3-O4 -1°; O2-C3-C5-C6 168°; C3-C5-C7-C8 -62°; C5-C7-C8-C9 171°; C7-C8-C9-C10 -177°", "relative_energy_ev": 0.029}